Bond dissociation enthalpies (calculated, isolated molecules, 298.15 K, some bonds left out, from a machine-learned potential, ±0.02 eV)

C(OCC1CC1)OCC1CO1:

bond	radicals formed	bond dissociation enthalpy (eV)
C-H	[CH]1CC1COCOCC1CO1 + hydrogen atom, [H]	4.721
C-H	C(OC[C]1CC1)OCC1CO1 + hydrogen atom, [H]	4.670
C-H	[CH]1OC1COCOCC1CC1 + hydrogen atom, [H]	4.502
C-H	C(OC[C]1CO1)OCC1CC1 + hydrogen atom, [H]	4.446
C-H	[CH](OCC1CC1)OCC1CO1 + hydrogen atom, [H]	4.218
C-C	[CH2]OCOCC1CO1 + [CH]1CC1	4.185
C-H	[CH](OCOCC1CO1)C1CC1 + hydrogen atom, [H]	4.125
C-H	[CH](OCOCC1CC1)C1CO1 + hydrogen atom, [H]	4.099
C-C	[CH2]OCOCC1CC1 + [CH]1CO1	4.016
C-O	[CH2]OCC1CC1 + [O]CC1CO1	3.867
C-O	[CH2]OCC1CO1 + [O]CC1CC1	3.829
C-O	[O]COCC1CC1 + [CH2]C1CO1	3.549
C-O	[O]COCC1CO1 + [CH2]C1CC1	3.541

C=COc1nc(C#Cc2ccnnc2)cc(CNC=O)n1:

bond	radicals formed	bond dissociation enthalpy (eV)
C-C	[C]#Cc1cc(CNC=O)nc(OC=C)n1 + [c]1ccnnc1	6.018
C-C	C=COc1n[c]cc(CNC=O)n1 + [C]#Cc1ccnnc1	5.848
C-H	C=COc1nc(C#Cc2ccnnc2)[c]c(CNC=O)n1 + hydrogen atom, [H]	5.064
C-H	[CH]=COc1nc(C#Cc2ccnnc2)cc(CNC=O)n1 + hydrogen atom, [H]	4.966
C-H	C=COc1nc(C#Cc2[c]cnnc2)cc(CNC=O)n1 + hydrogen atom, [H]	4.883
C-H	C=[C]Oc1nc(C#Cc2ccnnc2)cc(CNC=O)n1 + hydrogen atom, [H]	4.866
N-H	C=COc1nc(C#Cc2ccnnc2)cc(C[N]C=O)n1 + hydrogen atom, [H]	4.776
C-H	C=COc1nc(C#Cc2[c]nncc2)cc(CNC=O)n1 + hydrogen atom, [H]	4.747
C-H	C=COc1nc(C#Cc2c[c]nnc2)cc(CNC=O)n1 + hydrogen atom, [H]	4.732
C-N	C=COc1nc(C#Cc2ccnnc2)cc(C[NH])n1 + formyl radical, [CH]=O	4.271
C-H	C=COc1nc(C#Cc2ccnnc2)cc(CN[C]=O)n1 + hydrogen atom, [H]	4.122
C-C	C=COc1n[c]cc(C#Cc2ccnnc2)n1 + [CH2]NC=O	4.110
C-O	vinyl radical, [CH]=C + [O]c1nc(C#Cc2ccnnc2)cc(CNC=O)n1	4.092
C-N	[CH2]c1cc(C#Cc2ccnnc2)nc(OC=C)n1 + [NH]C=O	3.825
C-O	C=C[O] + O=CNCc1cc(C#Cc2ccnnc2)n[c]n1	3.669
C-H	C=COc1nc(C#Cc2ccnnc2)cc([CH]NC=O)n1 + hydrogen atom, [H]	3.420

COc1ccc(CC(=O)OO)cc1:

bond	radicals formed	bond dissociation enthalpy (eV)
C-H	COc1[c]cc(CC(=O)OO)cc1 + hydrogen atom, [H]	4.893
C-H	COc1c[c]c(CC(=O)OO)cc1 + hydrogen atom, [H]	4.892
C-O	methoxy radical, C[O] + O=C(Cc1cc[c]cc1)OO	4.432
C-C	COc1cc[c]cc1 + [CH2]C(=O)OO	4.320
C-H	[CH2]Oc1ccc(CC(=O)OO)cc1 + hydrogen atom, [H]	4.242
O-H	COc1ccc(CC(=O)O[O])cc1 + hydrogen atom, [H]	4.202
C-O	COc1ccc(C[C]=O)cc1 + [O]O	3.581
C-H	COc1ccc([CH]C(=O)OO)cc1 + hydrogen atom, [H]	3.569
C-O	methyl radical, [CH3] + [O]c1ccc(CC(=O)OO)cc1	2.843
O-O	COc1ccc(CC([O])=O)cc1 + hydroxyl radical, [OH]	1.984

CN(Cc1ccc(N)cc1)C(=O)CS:

bond	radicals formed	bond dissociation enthalpy (eV)
C-H	CN(Cc1c[c]c(N)cc1)C(=O)CS + hydrogen atom, [H]	4.900
C-H	CN(Cc1[c]cc(N)cc1)C(=O)CS + hydrogen atom, [H]	4.878
C-N	CN(Cc1cc[c]cc1)C(=O)CS + amino radical, [NH2]	4.519
C-C	[CH2]N(C)C(=O)CS + Nc1cc[c]cc1	4.198
C-H	[CH2]N(Cc1ccc(N)cc1)C(=O)CS + hydrogen atom, [H]	4.033
C-N	C[N]Cc1ccc(N)cc1 + O=[C]CS	4.026
N-H	CN(Cc1ccc([NH])cc1)C(=O)CS + hydrogen atom, [H]	3.929
C-N	methyl radical, [CH3] + Nc1ccc(C[N]C(=O)CS)cc1	3.845
S-H	CN(Cc1ccc(N)cc1)C(=O)C[S] + hydrogen atom, [H]	3.794
C-H	CN([CH]c1ccc(N)cc1)C(=O)CS + hydrogen atom, [H]	3.684
C-H	CN(Cc1ccc(N)cc1)C(=O)[CH]S + hydrogen atom, [H]	3.669
C-C	CN([C]=O)Cc1ccc(N)cc1 + [CH2]S	3.392
C-N	C[N]C(=O)CS + [CH2]c1ccc(N)cc1	3.357
C-S	[CH2]C(=O)N(C)Cc1ccc(N)cc1 + sulfanyl radical, [SH]	3.075